Computed electron affinities of radicals (gas phase, 298.15 K, ±2 kJ/mol):

| radical | anion | electron affinity (kJ/mol) |
| --- | --- | --- |
| C=CC[N]CC#N | C=CC[N-]CC#N | 163.9 |
| C=CCN[CH]C#N | C=CCN[CH-]C#N | 107.0 |
| C=CC[N]CC(=O)OC | C=CC[N-]CC(=O)OC | 121.6 |
| C=CCN[CH]C(=O)OC | C=CCN[CH-]C(=O)OC | 103.6 |
| C=CC[N]CC(C)(C)C | C=CC[N-]CC(C)(C)C | 100.7 |